Electron affinities of radicals, calculated (isolated molecules, 298.15 K, ±0.03 eV):

{"radical": "COC(=O)c1cc(C[NH])c(SC)o1", "anion": "COC(=O)c1cc(C[NH-])c(SC)o1", "electron_affinity_ev": 1.310}
{"radical": "[CH2]C(=O)Oc1cc(C(=O)OC)oc1S", "anion": "[CH2-]C(=O)Oc1cc(C(=O)OC)oc1S", "electron_affinity_ev": 2.469}
{"radical": "COC(=O)c1cc(OC(C)=O)c([S])o1", "anion": "COC(=O)c1cc(OC(C)=O)c([S-])o1", "electron_affinity_ev": 2.856}
{"radical": "COC(=O)c1cc([S])co1", "anion": "COC(=O)c1cc([S-])co1", "electron_affinity_ev": 2.496}
{"radical": "COC(=O)c1oc(C(F)(F)F)cc1[O]", "anion": "COC(=O)c1oc(C(F)(F)F)cc1[O-]", "electron_affinity_ev": 3.068}
{"radical": "[CH2]S(=O)(=O)c1cc(C=O)oc1C(=O)OC", "anion": "[CH2-]S(=O)(=O)c1cc(C=O)oc1C(=O)OC", "electron_affinity_ev": 2.795}
{"radical": "COC(=O)c1oc(C[O])cc1C(=O)O", "anion": "COC(=O)c1oc(C[O-])cc1C(=O)O", "electron_affinity_ev": 2.750}
{"radical": "COC(=O)c1oc(CO)cc1C([O])=O", "anion": "COC(=O)c1oc(CO)cc1C(=O)[O-]", "electron_affinity_ev": 3.856}
{"radical": "COC(=O)c1oc([NH])cc1O", "anion": "COC(=O)c1oc([NH-])cc1O", "electron_affinity_ev": 2.280}
{"radical": "COC(=O)c1oc(N)cc1[O]", "anion": "COC(=O)c1oc(N)cc1[O-]", "electron_affinity_ev": 2.392}
{"radical": "COC(=O)c1oc(SC)cc1C([NH])=O", "anion": "COC(=O)c1oc(SC)cc1C([NH-])=O", "electron_affinity_ev": 3.193}
{"radical": "COc1cc(C([O])=O)oc1C(C)=O", "anion": "COc1cc(C(=O)[O-])oc1C(C)=O", "electron_affinity_ev": 4.115}
{"radical": "[CH2]C(=O)c1oc(C(=O)O)cc1OC", "anion": "[CH2-]C(=O)c1oc(C(=O)O)cc1OC", "electron_affinity_ev": 2.542}